# Calculated bond lengths and angles (isolated molecules, atoms numbered as in the SMILES, hydrogens last)

## CN[C@H](c1ccccc1Cl)[C@H](SC)c1snc2c1NCCC2

bond	length (Å)
C1-N2	1.457
N2-C3	1.456
C3-C4	1.513
C4:C5	1.397
C5:C6	1.387
C6:C7	1.391
C7:C8	1.387
C8:C9	1.391
C9-Cl10	1.741
C3-C11	1.545
C11-S12	1.828
S12-C13	1.799
C11-C14	1.494
C14:S15	1.716
S15:N16	1.643
N16:C17	1.317
C17:C18	1.430
C18-N19	1.388
N19-C20	1.456
C20-C21	1.522
C21-C22	1.528
C9:C4	1.393
C18:C14	1.377
C22-C17	1.499

angle	value (degrees)
C1-N2-C3	112.3
N2-C3-C4	110.0
N2-C3-C11	109.1
C4-C3-C11	109.5
C3-C4-C5	119.0
C3-C4-C9	123.4
C5-C4-C9	117.5
C4-C5-C6	121.5
C5-C6-C7	119.8
C6-C7-C8	119.8
C7-C8-C9	119.5
C8-C9-Cl10	117.1
C8-C9-C4	121.8
Cl10-C9-C4	121.1

## CN[C@H](c1ccccc1Cl)[C@@H](SC)c1snc2c1NCCC2

bond	length (Å)
C1-N2	1.456
N2-C3	1.451
C3-C4	1.514
C4:C5	1.396
C5:C6	1.389
C6:C7	1.391
C7:C8	1.389
C8:C9	1.391
C9-Cl10	1.739
C3-C11	1.545
C11-S12	1.821
S12-C13	1.799
C11-C14	1.494
C14:S15	1.714
S15:N16	1.646
N16:C17	1.317
C17:C18	1.427
C18-N19	1.397
N19-C20	1.461
C20-C21	1.520
C21-C22	1.528
C9:C4	1.395
C18:C14	1.376
C22-C17	1.499

angle	value (degrees)
C1-N2-C3	112.4
N2-C3-C4	110.9
N2-C3-C11	110.9
C4-C3-C11	108.5
C3-C4-C5	120.3
C3-C4-C9	122.1
C5-C4-C9	117.5
C4-C5-C6	121.3
C5-C6-C7	120.0
C6-C7-C8	119.8
C7-C8-C9	119.4
C8-C9-Cl10	117.6
C8-C9-C4	121.9
Cl10-C9-C4	120.4

## CN[C@H](c1cncc2ncnnc12)[N+](=O)[O-]

bond	length (Å)
C1-N2	1.455
N2-C3	1.398
C3-C4	1.503
C4:C5	1.372
C5:N6	1.364
N6:C7	1.306
C7:C8	1.421
C8:N9	1.351
N9:C10	1.310
C10:N11	1.365
N11:N12	1.296
N12:C13	1.364
C3-N14	1.578
N14=O15	1.216
N14-O16	1.220
C13:C4	1.422
C13:C8	1.403

angle	value (degrees)
C1-N2-C3	114.6
N2-C3-C4	115.5
N2-C3-N14	113.1
C4-C3-N14	105.4
C3-C4-C5	119.2
C3-C4-C13	123.8
C5-C4-C13	116.9
C4-C5-N6	125.1
C5-N6-C7	118.0
N6-C7-C8	122.6
C7-C8-N9	120.4
C7-C8-C13	118.9
N9-C8-C13	120.7
C8-N9-C10	114.5

## CN[C@H](c1cnccc1NN)N(C[C@H]1CCOC1)C(=O)OC

bond	length (Å)
C1-N2	1.457
N2-C3	1.448
C3-C4	1.516
C4:C5	1.386
C5:N6	1.340
N6:C7	1.331
C7:C8	1.388
C8:C9	1.395
C9-N10	1.379
N10-N11	1.407
C3-N12	1.469
N12-C13	1.459
C13-C14	1.517
C14-C15	1.526
C15-C16	1.519
C16-O17	1.429
O17-C18	1.424
N12-C19	1.360
C19=O20	1.212
C19-O21	1.353
O21-C22	1.432
C9:C4	1.413
C18-C14	1.525

angle	value (degrees)
C1-N2-C3	113.7
N2-C3-C4	110.8
N2-C3-N12	115.8
C4-C3-N12	113.1
C3-C4-C5	122.7
C3-C4-C9	119.5
C5-C4-C9	117.7
C4-C5-N6	125.3
C5-N6-C7	115.9
N6-C7-C8	124.4
C7-C8-C9	119.1
C8-C9-N10	122.9
C8-C9-C4	117.5
N10-C9-C4	119.5

## CN[C@H](c1conc1C)[C@@H](C(N)=O)c1cc(O)nc2nnsc12

bond	length (Å)
C1-N2	1.456
N2-C3	1.455
C3-C4	1.507
C4:C5	1.358
C5:O6	1.339
O6:N7	1.393
N7:C8	1.309
C8-C9	1.490
C3-C10	1.547
C10-C11	1.525
C11-N12	1.353
C11=O13	1.219
C10-C14	1.508
C14:C15	1.374
C15:C16	1.416
C16-O17	1.342
C16:N18	1.311
N18:C19	1.341
C19:N20	1.382
N20:N21	1.268
N21:S22	1.723
S22:C23	1.703
C8:C4	1.430
C23:C14	1.410
C23:C19	1.398

angle	value (degrees)
C1-N2-C3	112.5
N2-C3-C4	116.3
N2-C3-C10	108.6
C4-C3-C10	114.0
C3-C4-C5	131.1
C3-C4-C8	126.1
C5-C4-C8	102.8
C4-C5-O6	110.8
C5-O6-N7	108.8
O6-N7-C8	105.8
N7-C8-C9	119.9
N7-C8-C4	111.8
C9-C8-C4	128.3
C3-C10-C11	112.8

## CN[C@H](c1nnc(NO)[nH]1)[C@H](S)Cl

bond	length (Å)
C1-N2	1.458
N2-C3	1.457
C3-C4	1.502
C4:N5	1.306
N5:N6	1.387
N6:C7	1.303
C7-N8	1.393
N8-O9	1.432
C7:N10	1.354
C3-C11	1.537
C11-S12	1.790
C11-Cl13	1.805
N10:C4	1.363

angle	value (degrees)
C1-N2-C3	113.8
N2-C3-C4	107.9
N2-C3-C11	113.8
C4-C3-C11	113.0
C3-C4-N5	128.5
C3-C4-N10	121.4
N5-C4-N10	110.1
C4-N5-N6	107.7
N5-N6-C7	106.2
N6-C7-N8	124.9
N6-C7-N10	111.5
N8-C7-N10	123.4
C7-N8-O9	109.0
C7-N10-C4	104.5